## Calculated electron affinities of radicals (gas phase, 298.15 K, ±0.5 kcal/mol)

{"radical": "O=C[C]1CC(Br)CO1", "anion": "O=C[C-]1CC(Br)CO1", "electron_affinity_kcal_per_mol": 34.8}
{"radical": "O=C[C]1CC(Cl)CO1", "anion": "O=C[C-]1CC(Cl)CO1", "electron_affinity_kcal_per_mol": 33.7}
{"radical": "O=C[C]1CC(O)CO1", "anion": "O=C[C-]1CC(O)CO1", "electron_affinity_kcal_per_mol": 32.7}
{"radical": "[O]C1COC(C=O)C1", "anion": "O=CC1CC([O-])CO1", "electron_affinity_kcal_per_mol": 61.2}
{"radical": "O=C[C]1COC(Br)C1", "anion": "O=C[C-]1COC(Br)C1", "electron_affinity_kcal_per_mol": 50.5}